**Enthalpies of isomers (calculated, isolated molecules, 298.15 K, ±2 kJ/mol)**

C11H14O:

{"isomer": "C=CO[C@H](C#CC)/C=C/C1CC1", "relative_enthalpy_kj_per_mol": 347.1}
{"isomer": "CCCc1cccc([C@H]2CO2)c1", "relative_enthalpy_kj_per_mol": 48.9}
{"isomer": "CC/C=C/c1cccc(CO)c1", "relative_enthalpy_kj_per_mol": 0.0}

C8H7ClO2S:

{"isomer": "O=C(/C=C/c1cccs1)OCCl", "relative_enthalpy_kj_per_mol": 63.9}
{"isomer": "O=C(CCl)CC(=O)c1cccs1", "relative_enthalpy_kj_per_mol": 57.8}
{"isomer": "O=C(/C=C(\\O)c1cccs1)CCl", "relative_enthalpy_kj_per_mol": 47.1}
{"isomer": "O=C(Cl)CCC(=O)c1cccs1", "relative_enthalpy_kj_per_mol": 15.7}
{"isomer": "O=C(OCS)c1cccc(Cl)c1", "relative_enthalpy_kj_per_mol": 0.0}

C9H16NP:

{"isomer": "C#C[C@H]1CCCN[C@H]1P(C)C", "relative_enthalpy_kj_per_mol": 186.1}
{"isomer": "C[C@H](CP(C)C)n1cccc1", "relative_enthalpy_kj_per_mol": 27.5}
{"isomer": "CC(C)c1ccc(P(C)C)[nH]1", "relative_enthalpy_kj_per_mol": 2.3}
{"isomer": "CP(C)[C@H]1CCCC[C@H]1C#N", "relative_enthalpy_kj_per_mol": 0.0}